Calculated bond strengths (gas phase, 298.15 K, machine-learned potential, ±0.6 kcal/mol):

CC(=O)Oc1ccc(CO)o1:

{"bond": "C-O", "radicals_formed": "acetyl radical, C[C]=O + [O]c1ccc(CO)o1", "bond_dissociation_enthalpy_kcal_per_mol": 54.6}
{"bond": "C-O", "radicals_formed": "[CH2]c1ccc(OC(C)=O)o1 + hydroxyl radical, [OH]", "bond_dissociation_enthalpy_kcal_per_mol": 77.0}
{"bond": "C-H", "radicals_formed": "CC(=O)Oc1ccc([CH]O)o1 + hydrogen atom, [H]", "bond_dissociation_enthalpy_kcal_per_mol": 81.2}
{"bond": "C-C", "radicals_formed": "methyl radical, [CH3] + O=[C]Oc1ccc(CO)o1", "bond_dissociation_enthalpy_kcal_per_mol": 95.5}
{"bond": "C-H", "radicals_formed": "[CH2]C(=O)Oc1ccc(CO)o1 + hydrogen atom, [H]", "bond_dissociation_enthalpy_kcal_per_mol": 98.1}
{"bond": "C-O", "radicals_formed": "CC([O])=O + OCc1cc[c]o1", "bond_dissociation_enthalpy_kcal_per_mol": 106.0}
{"bond": "O-H", "radicals_formed": "CC(=O)Oc1ccc(C[O])o1 + hydrogen atom, [H]", "bond_dissociation_enthalpy_kcal_per_mol": 106.5}
{"bond": "C-C", "radicals_formed": "CC(=O)Oc1cc[c]o1 + [CH2]O", "bond_dissociation_enthalpy_kcal_per_mol": 108.8}
{"bond": "C-H", "radicals_formed": "CC(=O)Oc1c[c]c(CO)o1 + hydrogen atom, [H]", "bond_dissociation_enthalpy_kcal_per_mol": 119.7}
{"bond": "C-H", "radicals_formed": "CC(=O)Oc1[c]cc(CO)o1 + hydrogen atom, [H]", "bond_dissociation_enthalpy_kcal_per_mol": 121.1}

CC(=O)Oc1ccc(Cc2ccccc2)o1:

{"bond": "C-O", "radicals_formed": "acetyl radical, C[C]=O + [O]c1ccc(Cc2ccccc2)o1", "bond_dissociation_enthalpy_kcal_per_mol": 53.3}
{"bond": "C-H", "radicals_formed": "CC(=O)Oc1ccc([CH]c2ccccc2)o1 + hydrogen atom, [H]", "bond_dissociation_enthalpy_kcal_per_mol": 79.2}
{"bond": "C-C", "radicals_formed": "[CH2]c1ccc(OC(C)=O)o1 + phenyl radical, [c]1ccccc1", "bond_dissociation_enthalpy_kcal_per_mol": 86.8}
{"bond": "C-C", "radicals_formed": "methyl radical, [CH3] + O=[C]Oc1ccc(Cc2ccccc2)o1", "bond_dissociation_enthalpy_kcal_per_mol": 95.2}
{"bond": "C-H", "radicals_formed": "[CH2]C(=O)Oc1ccc(Cc2ccccc2)o1 + hydrogen atom, [H]", "bond_dissociation_enthalpy_kcal_per_mol": 97.9}
{"bond": "C-C", "radicals_formed": "CC(=O)Oc1cc[c]o1 + benzyl radical, [CH2]c1ccccc1", "bond_dissociation_enthalpy_kcal_per_mol": 100.9}
{"bond": "C-O", "radicals_formed": "CC([O])=O + [c]1ccc(Cc2ccccc2)o1", "bond_dissociation_enthalpy_kcal_per_mol": 105.8}
{"bond": "C-H", "radicals_formed": "CC(=O)Oc1ccc(Cc2c[c]ccc2)o1 + hydrogen atom, [H]", "bond_dissociation_enthalpy_kcal_per_mol": 112.7}
{"bond": "C-H", "radicals_formed": "CC(=O)Oc1ccc(Cc2[c]cccc2)o1 + hydrogen atom, [H]", "bond_dissociation_enthalpy_kcal_per_mol": 112.9}
{"bond": "C-H", "radicals_formed": "CC(=O)Oc1ccc(Cc2cc[c]cc2)o1 + hydrogen atom, [H]", "bond_dissociation_enthalpy_kcal_per_mol": 112.9}
{"bond": "C-H", "radicals_formed": "CC(=O)Oc1c[c]c(Cc2ccccc2)o1 + hydrogen atom, [H]", "bond_dissociation_enthalpy_kcal_per_mol": 120.1}
{"bond": "C-H", "radicals_formed": "CC(=O)Oc1[c]cc(Cc2ccccc2)o1 + hydrogen atom, [H]", "bond_dissociation_enthalpy_kcal_per_mol": 121.0}